## Heats of reaction, calculated (gas phase, 298.15 K, machine-learned potential, ±4 kJ/mol)

reaction	type	ΔH (kJ/mol)	ΔG (kJ/mol)	log10 K
C=CCC(OC)(OC)OC(F)(F)F + methane, C = propene, C=CC + COC(C)(OC)OC(F)(F)F	exchange of groups with methane	8.3	-1.3	0.2
C=CCC(OC)(OC)OC(F)(F)F + hydrogen chloride, Cl = COC(CC(C)Cl)(OC)OC(F)(F)F	addition of hydrogen chloride to the C=C bond	-66.6	-20.9	3.7
C=CCC(OC)(OC)c1ccc(N)cc1 + chlorine, ClCl = C=CCC(OC)(OCCl)c1ccc(N)cc1 + hydrogen chloride, Cl	chlorination of a saturated carbon	-128.8	-126.0	22.1
C=CCC(OC)(OC)c1ccc(N)cc1 + chlorine, ClCl = C=CC(Cl)C(OC)(OC)c1ccc(N)cc1 + hydrogen chloride, Cl	chlorination of a saturated carbon	-115.4	-111.1	19.5
C=CCC(OC)(OC)c1ccc(OC)cc1 + bromine, BrBr = COc1ccc(C(CC(Br)CBr)(OC)OC)cc1	addition of bromine to the C=C bond	-116.9	-65.2	11.4
C=CCC(OC)(OC)c1ccc(OC)cc1 + 1,3-butadiene, C=CC=C = COc1ccc(C(CC2CC=CCC2)(OC)OC)cc1	Diels-Alder reaction with 1,3-butadiene	-157.0	-91.9	16.1